# Tautomers (calculated, isolated molecules, 298.15 K, ±1.5 kJ/mol)

tautomer A: tautomer B, ΔH (A to B) (kJ/mol), ΔG (A to B) (kJ/mol)
- CSC(Br)CC(C)=O: C=C(O)CC(Br)SC, 48, 50
- CSC(Br)CC(C)=O: CSC(Br)C=C(C)O, 37, 41
- NC(=O)C(Br)CCc1ccccc1: N=C(O)C(Br)CCc1ccccc1, 52, 53
- NC(=O)C(Br)CCc1ccccc1: NC(O)=C(Br)CCc1ccccc1, 82, 83
- NC(=O)C(Br)CO: NC(O)=C(Br)CO, 96, 94
- NC(=O)C(Br)CO: N=C(O)C(Br)CO, 58, 60
- NC(=O)C(Br)C[SiH3]: N=C(O)C(Br)C[SiH3], 56, 57
- NC(=O)C(Br)C[SiH3]: NC(O)=C(Br)C[SiH3], 92, 89